A relaxed molecule: calculated positions (Å); atoms in no particular order

| atom | x (Å) | y (Å) | z (Å) |
| --- | --- | --- | --- |
| C1 | -0.287 | 2.691 | 0.002 |
| H2 | 1.573 | -0.764 | 0.518 |
| H3 | -0.974 | 3.026 | 0.774 |
| O4 | -0.055 | 1.315 | 0.210 |
| H5 | -0.744 | -1.324 | -1.401 |
| H6 | 1.768 | 1.346 | -0.748 |
| C7 | 0.826 | 0.785 | -0.758 |
| C8 | 1.091 | -0.674 | -0.458 |
| H9 | 0.645 | 3.259 | 0.077 |
| C10 | -0.151 | -1.562 | -0.517 |
| H11 | -0.731 | 2.871 | -0.981 |
| C12 | -0.376 | -1.783 | 1.936 |
| C13 | -1.059 | -1.414 | 0.701 |
| H14 | 1.806 | -1.037 | -1.198 |
| H15 | 0.143 | -2.608 | -0.593 |
| H16 | -1.434 | -0.401 | 0.792 |
| N17 | 0.206 | -2.067 | 2.895 |
| H18 | 0.384 | 0.894 | -1.758 |
| Br19 | -2.631 | -2.554 | 0.503 |

Bonds of each atom but hydrogen, with their lengths:
C1: H3 1.086, O4 1.411, H9 1.094, H11 1.094
O4: C1 1.411, C7 1.412
C7: O4 1.412, H6 1.096, C8 1.513, H18 1.099
C8: H2 1.092, C7 1.513, C10 1.528, H14 1.091
C10: H5 1.091, C8 1.528, C13 1.526, H15 1.089
C12: C13 1.459, N17 1.157
C13: C10 1.526, C12 1.459, H16 1.084, Br19 1.952
N17: C12 1.157
Br19: C13 1.952

Triple bond: C12#N17

SMILES: COCCC[C@@H](Br)C#N

Atoms in the order of the SMILES: C1, O4, C7, C8, C10, C13, Br19, C12, N17